Effects of one substituent, computed (isolated molecules, 298.15 K, machine-learned potential, ±0.4 kcal/mol)

Bond dissociation enthalpy:

substituent: molecule, product, bond dissociation enthalpy (kcal/mol)
methyl: CCCC (butane), [CH2]CCC + [H], 101.3
H: CCC (propane), [CH2]CC + [H], 101.4
methylthio: CCCSC, [CH2]CCSC + [H], 101.4
mercapto: CCCS, [CH2]CCS + [H], 101.4
acetyl: CCCC(C)=O, [CH2]CCC(C)=O + [H], 101.4
phenyl: CCCc1ccccc1, [CH2]CCc1ccccc1 + [H], 101.5
formyl: CCCC=O, [CH2]CCC=O + [H], 101.5
vinyl: C=CCCC, [CH2]CCC=C + [H], 101.5
carbamoyl: CCCC(N)=O, [CH2]CCC(N)=O + [H], 101.7
fluoro: CCCF, [CH2]CCF + [H], 101.7
bromo: CCCBr, [CH2]CCBr + [H], 101.8
trifluoromethyl: CCCC(F)(F)F, [CH2]CCC(F)(F)F + [H], 101.8

acetamido: CSc1cocc1NC(C)=O, CSc1[c]occ1NC(C)=O + [H], 117.9
isopropyl: CSc1cocc1C(C)C, CSc1[c]occ1C(C)C + [H], 120.0
amino: CSc1cocc1N, CSc1[c]occ1N + [H], 120.0
benzyl: CSc1cocc1Cc1ccccc1, CSc1[c]occ1Cc1ccccc1 + [H], 120.2
aminomethyl: CSc1cocc1CN, CSc1[c]occ1CN + [H], 120.2
mercapto: CSc1cocc1S, CSc1[c]occ1S + [H], 120.3
hydroxymethyl: CSc1cocc1CO, CSc1[c]occ1CO + [H], 120.5
phenyl: CSc1cocc1-c1ccccc1, CSc1[c]occ1-c1ccccc1 + [H], 120.6
bromo: CSc1cocc1Br, CSc1[c]occ1Br + [H], 120.6
chloro: CSc1cocc1Cl, CSc1[c]occ1Cl + [H], 120.7
acetyl: CSc1cocc1C(C)=O, CSc1[c]occ1C(C)=O + [H], 120.8
nitro: CSc1cocc1[N+](=O)[O-], CSc1[c]occ1[N+](=O)[O-] + [H], 121.7

Deprotonation enthalpy:

substituent: molecule, product, deprotonation enthalpy (kcal/mol)
nitro: CC(=S)OC[N+](=O)[O-], CC(=S)O[CH-][N+](=O)[O-], 347.1
formyl: CC(=S)OCC=O, CC(=S)O[CH-]C=O, 349.7
acetyl: CC(=O)COC(C)=S, CC(=O)[CH-]OC(C)=S, 353.4
carboxy: CC(=S)OCC(=O)O, CC(=S)O[CH-]C(=O)O, 355.6
methylsulfonyl: CC(=S)OCS(C)(=O)=O, CC(=S)O[CH-]S(C)(=O)=O, 355.6
cyano: CC(=S)OCC#N, CC(=S)O[CH-]C#N, 356.4
methoxycarbonyl: COC(=O)COC(C)=S, COC(=O)[CH-]OC(C)=S, 358.6
methylsulfinyl: CC(=S)OCS(C)=O, CC(=S)O[CH-]S(C)=O, 361.1
carbamoyl: CC(=S)OCC(N)=O, CC(=S)O[CH-]C(N)=O, 361.5